**Bond strengths (computed, gas phase, 298.15 K, from a machine-learned potential, ±0.4 kcal/mol)**

**N#CC(N)(CF)CF**

| bond | radicals formed | bond dissociation enthalpy (kcal/mol) |
| --- | --- | --- |
| C-C | N#C[C](N)CF + [CH2]F | 73.4 |
| C-N | N#C[C](CF)CF + [NH2] | 80.1 |
| C-H | N#CC(N)([CH]F)CF + [H] | 101.3 |
| N-H | N#CC([NH])(CF)CF + [H] | 104.2 |
| C-C | [C]#N + N[C](CF)CF | 106.4 |
| C-F | [CH2]C(N)(C#N)CF + [F] | 111.5 |

**N#CC(N)(N)CB(O)O**

| bond | radicals formed | bond dissociation enthalpy (kcal/mol) |
| --- | --- | --- |
| C-C | N#C[C](N)N + [CH2]B(O)O | 72.0 |
| C-N | N#C[C](N)CB(O)O + [NH2] | 74.4 |
| C-H | N#CC(N)(N)[CH]B(O)O + [H] | 97.1 |
| N-H | N#CC([NH])(N)CB(O)O + [H] | 102.6 |
| C-B | [CH2]C(N)(N)C#N + O[B]O | 108.4 |
| C-C | [C]#N + N[C](N)CB(O)O | 110.1 |
| O-H | N#CC(N)(N)CB([O])O + [H] | 116.6 |
| B-O | N#CC(N)(N)C[B]O + [OH] | 152.2 |

**N#CC(N)([SiH3])CN**

| bond | radicals formed | bond dissociation enthalpy (kcal/mol) |
| --- | --- | --- |
| C-C | N#C[C](N)[SiH3] + [CH2]N | 64.2 |
| C-Si | N#C[C](N)CN + [SiH3] | 66.1 |
| C-N | N#C[C]([SiH3])CN + [NH2] | 74.4 |
| C-N | [CH2]C(N)([SiH3])C#N + [NH2] | 86.8 |
| C-H | N#CC(N)([SiH3])[CH]N + [H] | 91.6 |
| Si-H | N#CC(N)([SiH2])CN + [H] | 92.9 |
| N-H | N#CC([NH])([SiH3])CN + [H] | 98.9 |
| N-H | N#CC(N)([SiH3])C[NH] + [H] | 101.6 |
| C-C | [C]#N + NC[C](N)[SiH3] | 106.0 |

**N#CC(N)CC=O**

| bond | radicals formed | bond dissociation enthalpy (kcal/mol) |
| --- | --- | --- |
| C-C | N#C[CH]N + [CH2]C=O | 66.8 |
| C-N | N#C[CH]CC=O + [NH2] | 78.1 |
| C-H | N#C[C](N)CC=O + [H] | 82.0 |
| C-C | [CH2]C(N)C#N + [CH]=O | 84.5 |
| C-H | N#CC(N)C[C]=O + [H] | 90.3 |
| C-H | N#CC(N)[CH]C=O + [H] | 95.0 |
| N-H | N#CC([NH])CC=O + [H] | 103.5 |
| C-C | [C]#N + N[CH]CC=O | 110.3 |

**N#CC(N)CO**

| bond | radicals formed | bond dissociation enthalpy (kcal/mol) |
| --- | --- | --- |
| C-C | N#C[CH]N + [CH2]O | 72.7 |
| C-N | N#C[CH]CO + [NH2] | 80.9 |
| C-H | N#C[C](N)CO + [H] | 83.7 |
| C-H | N#CC(N)[CH]O + [H] | 95.1 |
| C-O | [CH2]C(N)C#N + [OH] | 97.1 |
| N-H | N#CC([NH])CO + [H] | 103.1 |
| O-H | N#CC(N)C[O] + [H] | 107.5 |
| C-C | [C]#N + N[CH]CO | 112.9 |

**C#CC(C)(O)C#N**

| bond | radicals formed | bond dissociation enthalpy (kcal/mol) |
| --- | --- | --- |
| C-C | C#C[C](O)C#N + [CH3] | 70.6 |
| C-O | C#C[C](C)C#N + [OH] | 74.8 |
| C-C | C#C[C](C)O + [C]#N | 97.4 |
| C-H | C#CC([CH2])(O)C#N + [H] | 105.4 |
| C-C | [C]#C + C[C](O)C#N | 105.8 |
| O-H | C#CC(C)([O])C#N + [H] | 110.2 |
| C-H | [C]#CC(C)(O)C#N + [H] | 134.0 |

**C#CCC(C)(O)C#N**

| bond | radicals formed | bond dissociation enthalpy (kcal/mol) |
| --- | --- | --- |
| C-C | C#C[CH2] + C[C](O)C#N | 66.5 |
| C-C | C#CC[C](O)C#N + [CH3] | 80.6 |
| C-O | C#CC[C](C)C#N + [OH] | 87.2 |
| C-H | C#C[CH]C(C)(O)C#N + [H] | 92.0 |
| C-H | C#CCC([CH2])(O)C#N + [H] | 104.5 |
| O-H | C#CCC(C)([O])C#N + [H] | 109.7 |
| C-C | C#CC[C](C)O + [C]#N | 112.4 |
| C-C | [C]#C + [CH2]C(C)(O)C#N | 126.9 |
| C-H | [C]#CCC(C)(O)C#N + [H] | 133.7 |

**C#CCC(O)C#N**

| bond | radicals formed | bond dissociation enthalpy (kcal/mol) |
| --- | --- | --- |
| C-C | C#C[CH2] + N#C[CH]O | 67.0 |
| C-O | C#CC[CH]C#N + [OH] | 86.4 |
| C-H | C#CC[C](O)C#N + [H] | 87.3 |
| C-H | C#C[CH]C(O)C#N + [H] | 91.9 |
| O-H | C#CCC([O])C#N + [H] | 109.7 |
| C-C | C#CC[CH]O + [C]#N | 112.8 |
| C-C | [C]#C + [CH2]C(O)C#N | 126.4 |
| C-H | [C]#CCC(O)C#N + [H] | 133.8 |